Computed reaction thermochemistry (isolated molecules, 298.15 K, from a machine-learned potential, ±0.03 eV):

reaction: ΔH (eV) | Gibbs energy of reaction (eV)
O=C(O)CCc1ccc(F)cc1 + C (methane) -> CCCc1ccc(F)cc1 + O=CO (formic acid): 0.433 | 0.323
C#CCCC(=O)N(C)CC(=O)O + C (methane) -> C#CCCC + CN(C=O)CC(=O)O: 0.310 | 0.207
[SiH3]n1cccc1 + ClCl (chlorine) -> [SiH3]n1cccc1Cl + Cl (hydrogen chloride): -1.215 | -1.176
CS(=O)(=O)CCCS(C)(=O)=O + C (methane) -> CCCS(C)(=O)=O + CS(C)(=O)=O (dimethyl sulfone): 0.176 | 0.038
FC(F)(F)c1ccc(C=CC[SiH3])cc1 + O (water) -> OC(CC[SiH3])c1ccc(C(F)(F)F)cc1: -0.285 | 0.206
COC1CC([N+](=O)[O-])C(=O)O1 + ClCl (chlorine) -> COC1OC(=O)C([N+](=O)[O-])C1Cl + Cl (hydrogen chloride): -1.051 | -1.023